## Calculated electron affinities of radicals (isolated molecules, 298.15 K, ±0.5 kcal/mol)

| radical | anion | electron affinity (kcal/mol) |
| --- | --- | --- |
| [CH2]C(=O)OCC(C)c1ccccc1 | [CH2-]C(=O)OCC(C)c1ccccc1 | 44.5 |
| [CH2]C(=O)NC=C=C[SiH3] | [CH2-]C(=O)NC=C=C[SiH3] | 45.5 |
| C#Cc1ccnc2cc(C=N[O])ccc12 | C#Cc1ccnc2cc(C=N[O-])ccc12 | 51.5 |
| [CH2]C(=O)C(C=O)C=CC | [CH2-]C(=O)C(C=O)C=CC | 54.6 |
| O=C([C]1CCCC1)c1cnnnc1 | O=C(c1cnnnc1)[C-]1CCCC1 | 57.5 |
| CC(=O)[N]C=C=C[SiH3] | CC(=O)[N-]C=C=C[SiH3] | 59.8 |
| CC=C[C](C=O)C(C)=O | CC=C[C-](C=O)C(C)=O | 62.8 |
| [C]#Cc1ccnc2cc(C=NO)ccc12 | [C-]#Cc1ccnc2cc(C=NO)ccc12 | 87.1 |